Conformers, computed (isolated molecules, atoms numbered as in the SMILES, hydrogens last, ±0.1 kcal/mol)

CCO[C@H]1CSC[C@@H](SC)C1

conformer: shape | relative energy (kcal/mol)
- 1: C1-C2-O3-C4 -83°; C2-O3-C4-C5 150°; C7-C8-S9-C10 -166°; O3 on C4 equatorial; S9 on C8 equatorial | 0.00
- 2: C1-C2-O3-C4 173°; C2-O3-C4-C5 62°; C7-C8-S9-C10 -73° | 2.53
- 3: C1-C2-O3-C4 173°; C2-O3-C4-C5 61°; C7-C8-S9-C10 56° | 3.10
- 4: C1-C2-O3-C4 63°; C2-O3-C4-C5 56°; C7-C8-S9-C10 -71° | 3.96
- 5: C1-C2-O3-C4 -179°; C2-O3-C4-C5 80°; C7-C8-S9-C10 75° | 4.68

CCO[C@H]1CSC[C@@H]1C(=O)Nc1cccnc1C

- 1: C1-C2-O3-C4 -167°; C2-O3-C4-C5 73°; C7-C8-C9-O10 17°; C8-C9-N11-C12 -178°; C9-N11-C12-C13 1°; hydrogen bond N11-H···O3 1.96 Å | 0.00
- 2: C1-C2-O3-C4 179°; C2-O3-C4-C5 160°; C7-C8-C9-O10 154°; C8-C9-N11-C12 -179°; C9-N11-C12-C13 -11° | 0.65
- 3: C1-C2-O3-C4 -180°; C2-O3-C4-C5 81°; C7-C8-C9-O10 158°; C8-C9-N11-C12 -180°; C9-N11-C12-C13 7° | 0.80
- 4: C1-C2-O3-C4 -82°; C2-O3-C4-C5 158°; C7-C8-C9-O10 156°; C8-C9-N11-C12 -177°; C9-N11-C12-C13 -10° | 1.58
- 5: C1-C2-O3-C4 84°; C2-O3-C4-C5 85°; C7-C8-C9-O10 158°; C8-C9-N11-C12 -179°; C9-N11-C12-C13 -4° | 1.81

CCO[C@H]1CSC[C@H]1C(=O)OCC#N

- 1: C1-C2-O3-C4 179°; C2-O3-C4-C5 86°; C7-C8-C9-O10 -178°; C8-C9-O11-C12 174°; C9-O11-C12-C13 -76° | 0.00
- 2: C1-C2-O3-C4 180°; C2-O3-C4-C5 83°; C7-C8-C9-O10 -11°; C8-C9-O11-C12 -178°; C9-O11-C12-C13 169° | 0.10
- 3: C1-C2-O3-C4 84°; C2-O3-C4-C5 86°; C7-C8-C9-O10 -9°; C8-C9-O11-C12 -177°; C9-O11-C12-C13 169° | 0.67
- 4: C1-C2-O3-C4 -178°; C2-O3-C4-C5 85°; C7-C8-C9-O10 167°; C8-C9-O11-C12 -178°; C9-O11-C12-C13 78° | 0.73
- 5: C1-C2-O3-C4 84°; C2-O3-C4-C5 89°; C7-C8-C9-O10 179°; C8-C9-O11-C12 177°; C9-O11-C12-C13 -76° | 0.85